Conformers (computed, isolated molecules, atoms numbered as in the SMILES, hydrogens last, from a machine-learned potential, ±0.1 kcal/mol)

O=CCC(=O)OCCl

conformer: shape, relative energy (kcal/mol)
1: O1-C2-C3-C4 -137°; C2-C3-C4-O5 -15°; C3-C4-O6-C7 176°; C4-O6-C7-Cl8 -84°, 0.00
2: O1-C2-C3-C4 0°; C2-C3-C4-O5 -99°; C3-C4-O6-C7 -178°; C4-O6-C7-Cl8 -87°, 0.06
3: O1-C2-C3-C4 135°; C2-C3-C4-O5 142°; C3-C4-O6-C7 177°; C4-O6-C7-Cl8 -84°, 0.79
4: O1-C2-C3-C4 -1°; C2-C3-C4-O5 97°; C3-C4-O6-C7 175°; C4-O6-C7-Cl8 178°, 1.75
5: O1-C2-C3-C4 -136°; C2-C3-C4-O5 -6°; C3-C4-O6-C7 -180°; C4-O6-C7-Cl8 -179°, 1.85

CCOc1nsc(CS)n1

1: C1-C2-O3-C4 -179°; C2-O3-C4-N5 1°; S6-C7-C8-S9 -101°; C7-C8-S9-H18 -56°, 0.00
2: C1-C2-O3-C4 -80°; C2-O3-C4-N5 -3°; S6-C7-C8-S9 106°; C7-C8-S9-H18 57°, 0.44
3: C1-C2-O3-C4 180°; C2-O3-C4-N5 -1°; S6-C7-C8-S9 89°; C7-C8-S9-H18 -66°, 1.02
4: C1-C2-O3-C4 -80°; C2-O3-C4-N5 -2°; S6-C7-C8-S9 89°; C7-C8-S9-H18 -67°, 1.49
5: C1-C2-O3-C4 -80°; C2-O3-C4-N5 -1°; S6-C7-C8-S9 -91°; C7-C8-S9-H18 66°, 1.49

CS(=O)(=O)c1nnc(S[C@H](O)C(F)F)o1

1: C1-S2-C5-N6 2°; N7-C8-S9-C10 11°; C8-S9-C10-O11 -66°; S9-C10-O11-H20 71°; S9-C10-C12-F13 53°; hydrogen bond O11-H···N7 2.06 Å, 0.00
2: C1-S2-C5-N6 1°; N7-C8-S9-C10 5°; C8-S9-C10-O11 -59°; S9-C10-O11-H20 72°; S9-C10-C12-F13 -48°; hydrogen bond O11-H···N7 2.01 Å, 0.16
3: C1-S2-C5-N6 -2°; N7-C8-S9-C10 -4°; C8-S9-C10-O11 54°; S9-C10-O11-H20 -64°; S9-C10-C12-F13 -174°; hydrogen bond O11-H···N7 2.00 Å, 0.51
4: C1-S2-C5-N6 0°; N7-C8-S9-C10 -17°; C8-S9-C10-O11 48°; S9-C10-O11-H20 -55°; S9-C10-C12-F13 59°; hydrogen bond O11-H···N7 1.91 Å, 0.83
5: C1-S2-C5-N6 3°; N7-C8-S9-C10 -24°; C8-S9-C10-O11 51°; S9-C10-O11-H20 -57°; S9-C10-C12-F13 -170°; hydrogen bond O11-H···N7 1.95 Å, 1.88

C#CC[C@H]1C=C1C#C

1: C2-C3-C4-C5 88°, 0.00
2: C2-C3-C4-C5 -152°, 0.28